**Proton affinities of CC(=O)C1C=CCCC1 (computed, isolated molecules, 298.15 K, ±0.02 eV)**

ion formed: atom | proton affinity (eV)
CC(=[OH+])C1C=CCCC1: O | 8.922